Reaction enthalpies from bond strengths, computed (gas phase, 298.15 K, bond dissociation enthalpies in kcal/mol, from a machine-learned potential, ±0.5 kcal/mol)

C#CCC(N)(O)CC(C)=O + S -> CC(=O)S + C#CCC(C)(N)O; broken C-C in C#CCC(N)(O)CC(C)=O 86.3, S-H in S 90.9; formed C-S in CC(=O)S 74.1, C-H in C#CCC(C)(N)O 103.9; ΔH 177.2 - 178.0 = -0.8 kcal/mol

COC(CCC(=O)O)OC + ClCl -> O=C(O)CCl + COC(CCl)OC; broken C-C in COC(CCC(=O)O)OC 87.3, Cl-Cl in ClCl 57.8; formed C-Cl in O=C(O)CCl 75.9, C-Cl in COC(CCl)OC 84.3; ΔH 145.1 - 160.2 = -15.1 kcal/mol

C=C[SiH2]CC#CC + [H][H] -> CC#CC[SiH3] + C=C; broken Si-C in C=C[SiH2]CC#CC 98.4, H-H in [H][H] 104.1; formed Si-H in CC#CC[SiH3] 92.6, C-H in C=C 110.5; ΔH 202.5 - 203.1 = -0.6 kcal/mol

CSc1ccc2ccc(-c3ccccc3)nc2c1 + C -> Cc1ccccc1 + CSc1ccc2cccnc2c1; broken C-C in CSc1ccc2ccc(-c3ccccc3)nc2c1 113.3, C-H in C 104.7; formed C-C in Cc1ccccc1 103.0, C-H in CSc1ccc2cccnc2c1 106.1; ΔH 218.0 - 209.1 = 8.9 kcal/mol

C#Cc1cccc(NC(=O)COC(C)=O)c1 + N -> CC(=O)OCC(N)=O + C#Cc1cccc(N)c1; broken C-N in C#Cc1cccc(NC(=O)COC(C)=O)c1 85.5, N-H in N 107.2; formed C-N in CC(=O)OCC(N)=O 99.9, N-H in C#Cc1cccc(N)c1 91.6; ΔH 192.7 - 191.5 = 1.2 kcal/mol